Distorted molecules: computed forces (nN, ±0.014) and positions (pm); atoms in the order of the SMILES, hydrogens last

# CN(C)/C=C/O[N+](=O)[O-]

Energy above the relaxed shape: 141 zJ

atom Fx Fy Fz x y z
C1 -1.212 -6.028 -1.109 -17.1 152.9 188.9
N2 -3.507 -0.559 1.016 9.0 97.5 53.6
C3 0.742 -6.969 -3.101 135.7 135.8 -2.7
C4 6.725 3.037 -1.843 -52.1 -28.2 25.8
C5 1.831 3.859 -1.170 3.5 -122.5 -53.6
O6 -0.897 -2.783 0.558 -66.6 -234.6 -74.6
N7 -1.503 -3.799 0.305 -121.8 -248.4 -205.6
O8 -0.272 -0.037 -0.621 -105.5 -158.1 -281.5
O9 1.534 3.802 -0.376 -177.0 -358.8 -217.0
H10 0.363 0.826 -0.782 -117.8 123.1 222.9
H11 0.443 3.870 0.200 -3.4 254.4 188.3
H12 0.982 0.434 0.660 46.5 100.9 259.4
H13 0.630 0.830 4.055 128.6 119.1 -120.9
H14 -1.501 2.801 -1.630 215.0 58.1 40.2
H15 0.415 1.754 0.469 160.3 235.4 20.5
H16 -3.693 -0.389 2.211 -139.0 -51.2 73.4
H17 -1.083 -0.655 1.159 92.2 -103.1 -117.8

Bond to hydrogen, length, relaxed length, force on H away from its neighbour:
C1–H10 110.4 108.8 -0.795
C1–H11 102.4 108.8 3.893
C1–H12 108.3 109.7 0.798
C3–H13 119.6 108.9 -4.161
C3–H14 119.0 109.8 -3.416
C3–H15 105.2 108.8 1.861
C4–H16 101.7 108.3 4.278
C5–H17 111.2 107.8 -1.647

# O=C(CCO)[C@H](O)Oc1ccccc1

Energy above the relaxed shape: 742 zJ

atom Fx Fy Fz x y z
O1 -8.934 1.511 -6.064 -178.3 133.0 -248.2
C2 12.613 1.072 10.049 -86.0 104.4 -189.5
C3 -7.196 1.554 -11.303 61.1 156.8 -216.8
C4 -5.038 -4.170 3.555 67.0 307.7 -214.0
O5 -1.756 6.879 5.427 74.3 333.8 -77.7
C6 -7.802 -1.835 1.231 -88.3 51.8 -38.8
O7 2.040 -4.339 -6.054 -92.5 169.0 67.6
O8 1.335 0.250 0.117 12.7 -40.2 -21.2
C9 -0.910 2.065 -4.990 8.7 -137.5 81.3
C10 0.794 -2.748 3.008 -88.6 -130.0 173.9
C11 -9.911 13.052 0.349 -85.0 -239.9 269.0
C12 6.342 -15.089 5.379 1.8 -328.9 263.4
C13 6.112 -2.819 -2.194 91.3 -340.5 160.1
C14 0.912 2.061 -1.575 95.4 -247.1 60.3
H15 0.041 0.076 2.821 74.5 133.8 -330.8
H16 4.876 -2.664 3.934 128.1 103.5 -167.2
H17 -0.706 -0.389 -1.151 -13.6 363.0 -258.1
H18 8.408 2.730 -5.497 156.0 339.8 -232.2
H19 0.193 -5.143 0.121 70.0 437.4 -67.1
H20 4.375 2.472 1.372 -199.6 -5.4 -40.8
H21 -1.165 0.784 1.935 -19.1 217.9 21.5
H22 -0.218 0.001 0.039 -152.5 -44.4 184.8
H23 -0.079 -1.126 0.131 -153.6 -222.2 350.9
H24 0.819 4.749 -4.061 -5.0 -424.4 349.5
H25 -3.220 1.434 0.271 178.9 -416.2 158.8
H26 -1.927 -0.371 3.148 164.6 -244.5 -32.5

Bond to hydrogen, length, relaxed length, force on H away from its neighbour:
C3–H15 117.1 108.9 -2.757
C3–H16 98.9 108.8 6.709
C4–H17 107.2 109.1 0.803
C4–H18 96.3 109.1 9.715
O5–H19 104.2 95.8 -5.108
C6–H20 125.2 108.8 -5.042
O7–H21 99.5 97.0 -1.370
C10–H22 107.4 107.8 0.134
C11–H23 108.3 108.2 -0.035
C12–H24 128.8 107.9 -6.281
C13–H25 115.8 108.1 -3.377
C14–H26 115.8 108.1 -3.683